Calculated heats of reaction (gas phase, 298.15 K, ±3 kJ/mol)

reaction,type,reaction enthalpy (kJ/mol)
N#Cc1ccc(CC(O)C(O)Cl)cc1 ⇌ N#Cc1ccc(CC(O)C(=O)Cl)cc1 + [H][H] (hydrogen),loss of hydrogen from the alcohol,60
N#Cc1ccc(CC(O)C(O)Cl)cc1 + C (methane) ⇌ CC(O)Cl + N#Cc1ccc(CCO)cc1,exchange of groups with methane,32
N#Cc1ccc(CC(O)C(O)Cl)cc1 ⇌ N#Cc1ccc(CC(=O)C(O)Cl)cc1 + [H][H] (hydrogen),loss of hydrogen from the alcohol,79
N#Cc1ccc(CC(O)C(O)Cl)cc1 ⇌ N#Cc1ccc(CC=C(O)Cl)cc1 + O (water),loss of water,59
C#Cc1cccnc1C=O + O[N+](=O)[O-] (nitric acid) ⇌ C#Cc1ccc([N+](=O)[O-])nc1C=O + O (water),nitration of the aromatic ring with nitric acid,-113
C#Cc1cccnc1C=O + NO (hydroxylamine) ⇌ C#Cc1cccnc1C=NO + O (water),oxime formation,-62
C#Cc1cccnc1C=O + ClCl (chlorine) ⇌ C#Cc1c(Cl)ccnc1C=O + Cl (hydrogen chloride),chlorination of the aromatic ring,-115
C#Cc1cccnc1C=O + [H][H] (hydrogen) ⇌ C=Cc1cccnc1C=O,hydrogenation of the C#C bond to C=C,-178